**Calculated reaction energies (isolated molecules, 298.15 K, ±0.4 to 1 kcal/mol)**

reaction: type; reaction enthalpy (kcal/mol)
C=CC=C(CO)C(=O)c1ccc(C(F)(F)F)cc1 + O → C=CC(O)C(CO)C(=O)c1ccc(C(F)(F)F)cc1: addition of water to the C=C bond; -5.2
C=CC=C(CO)C(=O)c1ccc(C(F)(F)F)cc1 + Cl → C=CC(Cl)C(CO)C(=O)c1ccc(C(F)(F)F)cc1: addition of hydrogen chloride to the C=C bond; -8.0
CC(C)c1cccc(C=CCC(=O)O)c1 + C=CC=C → CC(C)c1cccc(C2CC=CCC2CC(=O)O)c1: Diels-Alder reaction with 1,3-butadiene; -38.7
CC(C)c1cccc(C=CCC(=O)O)c1 + C → CC(=O)O + CC=Cc1cccc(C(C)C)c1: exchange of groups with methane; 1.5
BrC1C=C1C1CC1 + Cl → ClC1(C2CC2)CC1Br: addition of hydrogen chloride to the C=C bond; -28.1
BrC1C=C1C1CC1 + BrBr → BrC1C(Br)C1(Br)C1CC1: addition of bromine to the C=C bond; -36.9
O=C(O)Cc1cccnc1F + ClCl → O=C(O)Cc1ccc(Cl)nc1F + Cl: chlorination of the aromatic ring; -29.6
O=C(O)Cc1cccnc1F + CN → CNC(=O)Cc1cccnc1F + O: condensation of the acid with methylamine; -8.2
Nc1cnc[nH]1 + ClCl → Nc1[nH]cnc1Cl + Cl: chlorination of the aromatic ring; -29.0
Nc1cnc[nH]1 + O[N+](=O)[O-] → Nc1[nH]cnc1[N+](=O)[O-] + O: nitration of the aromatic ring with nitric acid; -33.3
CCC1CC(C(C)=O)CCC1=O + [H][H] → CCC1CC(C(C)O)CCC1=O: hydrogenation of the C=O bond; -13.8
CCC1CC(C(C)=O)CCC1=O + C → CC=O + CCC1CC(C)CCC1=O: exchange of groups with methane; 7.9
C=CCOC(=O)CNC(C)=O + Cl → CC(=O)NCC(=O)OCCCCl: addition of hydrogen chloride to the C=C bond; -16.1
C=CCOC(=O)CNC(C)=O + O → C=CCOC(=O)CN + CC(=O)O: hydrolysis of the C(=O)-N bond; 5.6
O=C1C=CC=CC1Cc1ccccc1 + BrBr → O=C1C=CC(Br)C(Br)C1Cc1ccccc1: addition of bromine to the C=C bond; -23.7
O=C1C=CC=CC1Cc1ccccc1 + ClCl → O=C1C=CC=CC1Cc1ccc(Cl)cc1 + Cl: chlorination of the aromatic ring; -29.6
C#CC=CCl + O → C#CCC(O)Cl: addition of water to the C=C bond; -12.5
C#CC=CCl + BrBr → C#CC(Br)C(Cl)Br: addition of bromine to the C=C bond; -18.0
C#Cc1cn[nH]n1 + C → C#C + Cc1cn[nH]n1: exchange of groups with methane; 5.0
C#Cc1cn[nH]n1 + O[N+](=O)[O-] → C#Cc1n[nH]nc1[N+](=O)[O-] + O: nitration of the aromatic ring with nitric acid; -20.5